## Reaction enthalpies from bond strengths (calculated, isolated molecules, 298.15 K, bond dissociation enthalpies in kcal/mol, ±0.5 kcal/mol)

Cc1cncc(C(F)(F)F)c1 + hydrogen chloride (Cl) → Cc1cncc(C(F)(F)F)c1Cl + hydrogen ([H][H]); broken C-H in Cc1cncc(C(F)(F)F)c1 113.1, Cl-H in hydrogen chloride (Cl) 103.0; formed C-Cl in Cc1cncc(C(F)(F)F)c1Cl 95.2, H-H in hydrogen ([H][H]) 104.1; ΔH 216.1 - 199.3 = 16.8 kcal/mol

2-carboxymethylfuran (O=C(O)Cc1ccco1) + hydrogen peroxide (OO) → 2-hydroxyfuran (Oc1ccco1) + O=C(O)CO; broken C-C in 2-carboxymethylfuran (O=C(O)Cc1ccco1) 106.5, O-O in hydrogen peroxide (OO) 50.1; formed C-O in 2-hydroxyfuran (Oc1ccco1) 118.0, C-O in O=C(O)CO 90.6; ΔH 156.6 - 208.6 = -52.0 kcal/mol

CS(=O)(=O)c1cccc(NC(=O)CCN)c1 + hydrogen ([H][H]) → CCC(=O)Nc1cccc(S(C)(=O)=O)c1 + ammonia (N); broken C-N in CS(=O)(=O)c1cccc(NC(=O)CCN)c1 89.8, H-H in hydrogen ([H][H]) 104.1; formed C-H in CCC(=O)Nc1cccc(S(C)(=O)=O)c1 101.9, N-H in ammonia (N) 107.2; ΔH 193.9 - 209.1 = -15.2 kcal/mol

FCC1C=C1 + hydrogen ([H][H]) → hydrogen fluoride (F) + CC1C=C1; broken F-C in FCC1C=C1 108.7, H-H in hydrogen ([H][H]) 104.1; formed F-H in hydrogen fluoride (F) 136.3, C-H in CC1C=C1 96.9; ΔH 212.8 - 233.2 = -20.4 kcal/mol